**Reaction energies, computed (gas phase, 298.15 K, ±3 kJ/mol)**

reaction                                                                              heat of reaction (kJ/mol)  Gibbs energy of reaction (kJ/mol)
OC(F)Cc1ccco1 + chlorine, ClCl -> OC(F)C(Cl)c1ccco1 + hydrogen chloride, Cl           -111.9                     -109.4
OC(F)Cc1ccco1 + methane, C -> 2-ethylfuran, CCc1ccco1 + OCF                           36.5                       25.3
OC(F)Cc1ccco1 + chlorine, ClCl -> OC(F)Cc1occc1Cl + hydrogen chloride, Cl             -110.0                     -107.5
OC(F)Cc1ccco1 + nitric acid, O[N+](=O)[O-] -> O=[N+]([O-])c1coc(CC(O)F)c1 + water, O  -111.0                     -107.2
OC(F)Cc1ccco1 -> O=C(F)Cc1ccco1 + hydrogen, [H][H]                                    43.9                       5.1
OC(F)Cc1ccco1 + methane, C -> CC(O)F + 2-methylfuran, Cc1ccco1                        7.2                        -3.5
OC(F)Cc1ccco1 + chlorine, ClCl -> OC(F)Cc1ccc(Cl)o1 + hydrogen chloride, Cl           -109.7                     -107.5
OC(F)Cc1ccco1 + nitric acid, O[N+](=O)[O-] -> O=[N+]([O-])c1ccc(CC(O)F)o1 + water, O  -105.6                     -99.6